**Deprotonation enthalpies, computed (gas phase, 298.15 K, ±0.5 kcal/mol)**

CS(=O)(=O)CC(F)=S

ion formed,atom,deprotonation enthalpy (kcal/mol)
CS(=O)(=O)[CH-]C(F)=S,C,321.3
[CH2-]S(=O)(=O)CC(F)=S,C,352.7

CS(=O)CC(=S)S(C)(=O)=O

ion formed,atom,deprotonation enthalpy (kcal/mol)
CS(=O)[CH-]C(=S)S(C)(=O)=O,C,312.5
[CH2-]S(=O)(=O)C(=S)CS(C)=O,C,343.1

CS(=O)CC(=S)S(C)=O

ion formed,atom,deprotonation enthalpy (kcal/mol)
CS(=O)[CH-]C(=S)S(C)=O,C,316.8
[CH2-]S(=O)C(=S)CS(C)=O,C,353.9

CSC(=S)CC=O

ion formed,atom,deprotonation enthalpy (kcal/mol)
CSC(=S)[CH-]C=O,C,325.8